**Geometry and vibrations (computed, gas phase, Å, at the energy minimum)**

**C=C([C@@H]1C[C@@H](C(C)(C)C)CN1)[Si](C)(C)C, C13H27NSi**

Harmonic vibrations (cm^-1): 20, 44, 51, 92, 109, 115, 150, 164, 180, 184, 203, 205, 213, 220, 230, 237, 249, 258, 280, 312, 316, 346, 361, 379, 445, 479, 517, 528, 545, 585, 628, 678, 680, 698, 702, 727, 766, 771, 781, 845, 862, 863, 872, 888, 917, 948, 948, 951, 958, 966, 1010, 1022, 1031, 1036, 1055, 1080, 1128, 1146, 1180, 1217, 1252, 1262, 1270, 1276, 1280, 1289, 1294, 1295, 1306, 1348, 1350, 1359, 1390, 1401, 1403, 1429, 1439, 1452, 1457, 1464, 1465, 1469, 1474, 1482, 1486, 1491, 1492, 1501, 1513, 1517, 1521, 1525, 1646, 2927, 2971, 3022, 3023, 3025, 3026, 3026, 3026, 3034, 3076, 3091, 3096, 3100, 3102, 3103, 3103, 3104, 3106, 3107, 3110, 3113, 3114, 3122, 3122, 3126, 3204, 3516
Zero-point energy: 236.5 kcal/mol
Entropy at 298.15 K (vibrations below 60 cm^-1 counted as 60): 586.6 J/(mol K)
Rotational constants (GHz): 1.046, 0.268, 0.263

42
C=C([C@@H]1C[C@@H](C(C)(C)C)CN1)[Si](C)(C)C C13H27NSi
H -1.11 1.66 0.43
H 0.62 -0.09 2.66
C 1.26 2.30 1.50
H 0.33 1.88 3.43
H -1.04 -4.34 -0.84
C -0.99 -0.51 0.55
H 0.15 -4.33 -2.15
H -2.60 -1.51 -3.64
H 0.01 -2.07 1.45
Si -0.90 -2.11 -1.92
H 0.56 -3.60 -0.59
H 1.01 -1.67 -3.41
H 1.48 4.38 0.93
H 2.05 -0.66 1.78
C 2.67 2.24 2.09
H -0.35 0.92 -0.96
H 0.49 3.59 3.05
H 1.91 3.24 -0.35
C -2.15 -2.43 -3.28
C 0.51 -1.10 -2.62
H -0.76 2.63 2.26
C 0.96 0.97 0.79
H 3.40 2.02 1.32
H -2.95 -3.10 -2.95
H 2.93 3.19 2.55
C 0.27 2.61 2.62
H 1.71 0.86 0.01
H 2.74 1.46 2.86
H -1.63 -0.35 1.43
N 0.22 -1.24 0.90
H -3.65 -0.71 0.37
H 0.16 -0.16 -3.06
C 1.03 -0.29 1.66
C -1.79 -1.20 -0.52
H -3.74 -1.63 -1.23
H 0.21 3.54 0.05
C -0.43 0.86 0.12
H 1.24 -0.87 -1.85
C -0.25 -3.75 -1.32
C -3.13 -1.18 -0.46
H -1.65 -2.91 -4.13
C 1.21 3.43 0.47

**C=C([C@@H]1C[C@H](C(C)(C)C)CN1)[Si](C)(C)C, C13H27NSi**

Harmonic vibrations (cm^-1): 36, 47, 58, 76, 104, 128, 153, 167, 180, 190, 197, 206, 212, 222, 235, 239, 251, 257, 279, 300, 320, 346, 360, 384, 446, 487, 502, 519, 550, 611, 639, 677, 681, 698, 702, 731, 748, 772, 780, 849, 861, 863, 867, 881, 924, 948, 950, 952, 959, 969, 1003, 1012, 1029, 1037, 1068, 1087, 1109, 1143, 1197, 1228, 1246, 1260, 1265, 1276, 1278, 1281, 1289, 1299, 1310, 1338, 1358, 1373, 1382, 1401, 1405, 1430, 1440, 1452, 1458, 1465, 1466, 1469, 1474, 1483, 1484, 1489, 1492, 1498, 1511, 1515, 1523, 1534, 1643, 2918, 2988, 3022, 3024, 3025, 3025, 3026, 3027, 3034, 3069, 3079, 3095, 3099, 3102, 3102, 3103, 3104, 3106, 3107, 3110, 3113, 3116, 3123, 3124, 3127, 3206, 3523
Zero-point energy: 236.6 kcal/mol
Entropy at 298.15 K (vibrations below 60 cm^-1 counted as 60): 586.7 J/(mol K)
Rotational constants (GHz): 0.971, 0.291, 0.281

42
C=C([C@@H]1C[C@H](C(C)(C)C)CN1)[Si](C)(C)C C13H27NSi
H -1.55 3.75 -1.21
H -2.49 -0.11 1.07
H -2.23 1.41 -1.40
H -1.19 1.16 2.22
C -0.83 2.05 1.70
C 1.14 -3.42 1.01
H -1.05 4.41 0.35
H 0.23 1.91 1.50
H 3.62 -3.43 -1.05
H -3.06 -0.50 -0.54
H 0.22 -3.10 1.50
C -1.62 2.32 0.42
H -3.11 3.53 1.42
H -3.54 1.83 1.31
C 1.44 -1.82 -2.61
H -0.93 2.90 2.38
C -0.22 0.72 -1.09
H 4.26 -2.81 0.46
C -1.61 1.12 -0.54
C -1.01 3.53 -0.29
H 4.19 -1.76 -0.96
H -0.92 -0.98 -2.20
H 0.87 -1.60 -3.51
H 0.04 1.23 -2.01
H 2.77 -0.88 2.18
H 0.56 0.92 -0.35
C 0.98 -1.51 -1.39
N -1.08 -1.17 -0.08
C 3.66 -2.55 -0.41
H 1.19 -0.26 1.72
H 2.41 -2.29 -2.76
C -0.34 -0.79 -1.28
C -2.18 -0.20 0.03
H 1.80 -3.83 1.78
H 0.90 -4.23 0.32
C 2.16 -0.57 1.33
H 2.64 0.29 0.87
C -3.07 2.65 0.78
Si 1.96 -1.99 0.14
H -3.65 2.86 -0.12
H 0.04 3.35 -0.55
H -1.42 -2.12 -0.13

**COCOc1nnc(C(F)(F)B(O)O)nc1S(C)(=O)=O, C7H10BF2N3O6S**

Harmonic vibrations (cm^-1): 13, 26, 39, 49, 52, 78, 90, 100, 114, 155, 168, 188, 203, 206, 216, 221, 257, 272, 298, 306, 349, 357, 392, 399, 461, 482, 484, 504, 530, 535, 555, 584, 622, 672, 680, 718, 764, 790, 795, 829, 902, 949, 973, 976, 977, 1015, 1041, 1046, 1113, 1127, 1154, 1176, 1186, 1191, 1193, 1216, 1259, 1316, 1324, 1357, 1378, 1391, 1409, 1430, 1451, 1456, 1478, 1501, 1504, 1515, 1520, 1524, 1559, 1607, 3026, 3032, 3068, 3111, 3151, 3170, 3174, 3195, 3683, 3884
Zero-point energy: 129.0 kcal/mol
Entropy at 298.15 K (vibrations below 60 cm^-1 counted as 60): 621.6 J/(mol K)
Rotational constants (GHz): 0.504, 0.186, 0.146

30
COCOc1nnc(C(F)(F)B(O)O)nc1S(C)(=O)=O C7H10BF2N3O6S
C 2.59 -1.78 -1.13
H -2.02 4.28 1.00
O -2.58 -1.35 1.61
H 2.44 0.01 -3.03
N 0.02 0.83 -1.37
N 0.68 -1.27 0.30
C -2.88 3.60 1.03
F 3.50 -1.53 -0.12
O -3.12 3.06 -0.27
H -1.13 3.06 -0.76
C -0.35 -0.53 0.55
C -0.71 0.55 -0.31
H -0.37 -3.00 2.16
O 4.26 -2.54 -2.90
H 0.59 -1.78 3.05
H -2.26 2.16 -1.83
S -1.31 -0.85 2.04
C -0.40 -2.14 2.81
O -1.23 0.34 2.84
H -3.77 4.15 1.31
H 4.32 -3.27 -2.27
B 3.36 -1.60 -2.55
F 2.24 -3.09 -0.98
H -2.69 2.80 1.75
C 1.37 -0.94 -0.82
C -2.04 2.45 -0.81
O -1.78 1.25 -0.02
N 1.09 0.06 -1.62
H -0.97 -2.35 3.71
O 3.15 -0.55 -3.37

**COc1ccc(S(C)(=O)=O)s1, C6H8O3S2**

Harmonic vibrations (cm^-1): 48, 64, 106, 120, 197, 217, 231, 247, 282, 321, 351, 401, 433, 485, 531, 556, 586, 621, 740, 759, 778, 789, 902, 971, 979, 1028, 1047, 1115, 1183, 1186, 1214, 1248, 1260, 1353, 1368, 1383, 1460, 1462, 1464, 1503, 1514, 1516, 1584, 3034, 3060, 3108, 3165, 3175, 3177, 3227, 3244
Zero-point energy: 86.9 kcal/mol
Entropy at 298.15 K (vibrations below 60 cm^-1 counted as 60): 443.2 J/(mol K)
Rotational constants (GHz): 2.373, 0.470, 0.431

19
COc1ccc(S(C)(=O)=O)s1 C6H8O3S2
C -2.68 -2.02 -0.41
H -2.70 -1.90 0.67
O -0.51 -3.42 -0.12
S -1.01 -2.33 -0.91
H 2.90 2.68 0.59
H 0.66 -1.54 1.44
S -0.15 0.52 -1.41
C 0.81 1.34 -0.23
C 0.55 -0.75 0.73
O -1.00 -2.39 -2.35
H -3.25 -2.90 -0.71
O 1.14 2.61 -0.50
H 1.72 0.87 1.69
H 2.17 4.23 0.11
C -0.15 -0.90 -0.43
H 1.45 3.28 1.43
C 1.97 3.23 0.48
C 1.12 0.55 0.85
H -3.04 -1.14 -0.92